Conformers, calculated (isolated molecules, atoms numbered as in the SMILES, hydrogens last, machine-learned potential, ±0.004 eV)

**CO[C@H]1[C@H](NC(C)=O)CCC[C@H](B(O)O)N1CC(O)O**

conformer: shape | relative energy (eV)
1: C1-O2-C3-C4 171°; C3-C4-N5-C6 159°; C4-N5-C6-C7 -171°; C11-C12-B13-O14 -169°; C12-B13-O14-H37 4° | 0.000
2: C1-O2-C3-C4 165°; C3-C4-N5-C6 93°; C4-N5-C6-C7 -167°; C11-C12-B13-O14 -12°; C12-B13-O14-H37 -179°; hydrogen bond O15-H···O20 1.86 Å | 0.040
3: C1-O2-C3-C4 72°; C3-C4-N5-C6 146°; C4-N5-C6-C7 -179°; C11-C12-B13-O14 65°; C12-B13-O14-H37 1° | 0.184
4: C1-O2-C3-C4 151°; C3-C4-N5-C6 -49°; C4-N5-C6-C7 174°; C11-C12-B13-O14 -26°; C12-B13-O14-H37 -176°; hydrogen bond O15-H···O20 1.91 Å | 0.195
5: C1-O2-C3-C4 173°; C3-C4-N5-C6 162°; C4-N5-C6-C7 -170°; C11-C12-B13-O14 -152°; C12-B13-O14-H37 -176° | 0.359

**CO[C@H]1[C@@H](NC(C)=O)CCC[C@@H](B(O)O)N1CC(O)O**

1: C1-O2-C3-C4 148°; C3-C4-N5-C6 -153°; C4-N5-C6-C7 172°; C11-C12-B13-O14 148°; C12-B13-O14-H37 -5°; hydrogen bond N5-H···O19 2.03 Å; hydrogen bond O14-H···O20 2.04 Å; hydrogen bond O20-H···N16 2.22 Å | 0.000
2: C1-O2-C3-C4 169°; C3-C4-N5-C6 -77°; C4-N5-C6-C7 176°; C11-C12-B13-O14 92°; C12-B13-O14-H37 -177° | 0.164
3: C1-O2-C3-C4 152°; C3-C4-N5-C6 -80°; C4-N5-C6-C7 176°; C11-C12-B13-O14 -16°; C12-B13-O14-H37 -174° | 0.273
4: C1-O2-C3-C4 162°; C3-C4-N5-C6 -74°; C4-N5-C6-C7 176°; C11-C12-B13-O14 -148°; C12-B13-O14-H37 -173° | 0.282

**CS(=O)(=O)[SiH2]Cc1cccs1**

1: C1-S2-Si5-C6 -79°; S2-Si5-C6-C7 56°; Si5-C6-C7-C8 -104° | 0.000
2: C1-S2-Si5-C6 77°; S2-Si5-C6-C7 -61°; Si5-C6-C7-C8 -64° | 0.033
3: C1-S2-Si5-C6 179°; S2-Si5-C6-C7 177°; Si5-C6-C7-C8 -93° | 0.077
4: C1-S2-Si5-C6 172°; S2-Si5-C6-C7 89°; Si5-C6-C7-C8 -60° | 0.089
5: C1-S2-Si5-C6 71°; S2-Si5-C6-C7 179°; Si5-C6-C7-C8 -85° | 0.109

**Nc1cc(B(O)O)on1**

1: H10-N1-C2-C3 -39°; C3-C4-B5-O6 2°; C4-B5-O6-H13 -180°; C4-B5-O7-H14 0° | 0.000
2: H10-N1-C2-C3 -41°; C3-C4-B5-O6 0°; C4-B5-O6-H13 0°; C4-B5-O7-H14 0° | 0.116
3: H10-N1-C2-C3 -41°; C3-C4-B5-O6 2°; C4-B5-O6-H13 1°; C4-B5-O7-H14 180° | 0.155

14
Nc1cc(B(O)O)on1 conformer 1, 0.000 eV
N -2.077 1.334 1.750
C -1.115 0.968 0.827
C -0.533 -0.320 0.658
C 0.403 -0.136 -0.307
B 1.441 -1.061 -1.015
O 1.463 -2.374 -0.679
O 2.302 -0.571 -1.944
O 0.397 1.161 -0.694
N -0.578 1.854 0.024
H -2.780 0.631 1.904
H -2.483 2.234 1.554
H -0.765 -1.232 1.178
H 2.135 -2.858 -1.162
H 2.188 0.370 -2.093

14
Nc1cc(B(O)O)on1 conformer 2, 0.116 eV
N 2.273 1.307 1.293
C 1.310 0.450 0.794
C 0.207 0.789 -0.041
C -0.481 -0.375 -0.178
B -1.789 -0.819 -0.924
O -2.540 0.047 -1.649
O -2.207 -2.103 -0.859
O 0.153 -1.344 0.522
N 1.293 -0.817 1.128
H 2.585 2.000 0.635
H 3.046 0.818 1.717
H -0.026 1.754 -0.454
H -2.199 0.940 -1.657
H -1.625 -2.649 -0.327

14
Nc1cc(B(O)O)on1 conformer 3, 0.155 eV
N -0.047 2.198 -2.051
C -0.276 1.061 -1.295
C 0.388 0.674 -0.099
C -0.138 -0.547 0.195
B 0.132 -1.556 1.359
O 1.009 -1.270 2.363
O -0.524 -2.737 1.364
O -1.044 -0.876 -0.746
N -1.134 0.150 -1.682
H 0.106 3.026 -1.501
H -0.759 2.344 -2.749
H 1.147 1.222 0.433
H 1.425 -0.411 2.289
H -0.283 -3.277 2.119

**CSCC(=O)NCCC(C)=O**

1: C1-S2-C3-C4 -67°; S2-C3-C4-O5 152°; C3-C4-N6-C7 178°; C4-N6-C7-C8 -78°; N6-C7-C8-C9 -63° | 0.000
2: C1-S2-C3-C4 71°; S2-C3-C4-O5 -162°; C3-C4-N6-C7 174°; C4-N6-C7-C8 -83°; N6-C7-C8-C9 -64° | 0.023
3: C1-S2-C3-C4 -71°; S2-C3-C4-O5 87°; C3-C4-N6-C7 166°; C4-N6-C7-C8 -79°; N6-C7-C8-C9 -62° | 0.036
4: C1-S2-C3-C4 62°; S2-C3-C4-O5 -106°; C3-C4-N6-C7 -169°; C4-N6-C7-C8 80°; N6-C7-C8-C9 63° | 0.046
5: C1-S2-C3-C4 68°; S2-C3-C4-O5 -85°; C3-C4-N6-C7 -179°; C4-N6-C7-C8 -85°; N6-C7-C8-C9 -64° | 0.080

**C[C@H]1CC[C@](N)(CN)C1**

1: C4-C5-N6-H18 -79°; C4-C5-C7-N8 64°; C5-C7-N8-H22 168° | 0.000
2: C4-C5-N6-H18 -69°; C4-C5-C7-N8 61°; C5-C7-N8-H22 167° | 0.016
3: C4-C5-N6-H18 62°; C4-C5-C7-N8 -173°; C5-C7-N8-H22 74° | 0.034
4: C4-C5-N6-H18 -173°; C4-C5-C7-N8 -178°; C5-C7-N8-H22 -167° | 0.046
5: C4-C5-N6-H18 167°; C4-C5-C7-N8 176°; C5-C7-N8-H22 161° | 0.047